Electron affinities of radicals, calculated (gas phase, 298.15 K, from a machine-learned potential, ±0.5 kcal/mol)

radical	anion	electron affinity (kcal/mol)
Cc1cccc(C(=O)[CH]C(C)(C)C)c1	Cc1cccc(C(=O)[CH-]C(C)(C)C)c1	48.1
Cc1cccc(C(=O)[CH]C2CC2)c1	Cc1cccc(C(=O)[CH-]C2CC2)c1	42.2
Cc1cccc(C(=O)[CH]CN)c1	Cc1cccc(C(=O)[CH-]CN)c1	47.9
Cc1cccc(C(=O)CC[NH])c1	Cc1cccc(C(=O)CC[NH-])c1	28.9
Cc1cccc(C(=O)[CH]CO)c1	Cc1cccc(C(=O)[CH-]CO)c1	54.4
Cc1cccc(C(=O)CC[O])c1	Cc1cccc(C(=O)CC[O-])c1	55.9
Cc1cccc(C(=O)[CH]Cl)c1	Cc1cccc(C(=O)[CH-]Cl)c1	51.9
Cc1cccc(C(=O)[CH]F)c1	Cc1cccc(C(=O)[CH-]F)c1	46.6
Cc1cccc(C(=O)[CH]N)c1	Cc1cccc(C(=O)[CH-]N)c1	31.1
Cc1cccc(C(=O)C[NH])c1	Cc1cccc(C(=O)C[NH-])c1	33.9
Cc1cccc(C(=O)[CH]O)c1	Cc1cccc(C(=O)[CH-]O)c1	39.7
Cc1cccc(C(=O)C[O])c1	Cc1cccc(C(=O)C[O-])c1	56.7